Conformers, computed (gas phase, atoms numbered as in the SMILES, hydrogens last, ±0.4 kJ/mol)

**CCO[C@@]1([C@H](C)c2ncc(OC)[nH]2)C[C@@H]2CCCC[C@H]21**

| conformer | shape | relative energy (kJ/mol) |
| --- | --- | --- |
| 1 | C1-C2-O3-C4 155°; C2-O3-C4-C5 61°; O3-C4-C5-C6 -170°; C4-C5-C7-N8 143°; C9-C10-O11-C12 -1°; C14 on C15 equatorial; C4 on C20 equatorial; hydrogen bond N13-H···O3 2.09 Å | 0.00 |
| 2 | C1-C2-O3-C4 -162°; C2-O3-C4-C5 -61°; O3-C4-C5-C6 -62°; C4-C5-C7-N8 82°; C9-C10-O11-C12 0°; C14 on C15 equatorial; C4 on C20 equatorial | 6.91 |
| 3 | C1-C2-O3-C4 162°; C2-O3-C4-C5 -81°; O3-C4-C5-C6 -68°; C4-C5-C7-N8 82°; C9-C10-O11-C12 0°; C14 on C15 equatorial; C4 on C20 equatorial | 8.38 |
| 4 | C1-C2-O3-C4 159°; C2-O3-C4-C5 -81°; O3-C4-C5-C6 -63°; C4-C5-C7-N8 -90°; C9-C10-O11-C12 1°; C14 on C15 equatorial; C4 on C20 equatorial | 9.64 |
| 5 | C1-C2-O3-C4 -126°; C2-O3-C4-C5 71°; O3-C4-C5-C6 -168°; C4-C5-C7-N8 142°; C9-C10-O11-C12 -89°; C14 on C15 equatorial; C4 on C20 equatorial; hydrogen bond N13-H···O3 2.12 Å | 13.66 |

**CCO[C@@]1([C@H](C)c2ncc(OC)[nH]2)C[C@H]2CCCC[C@@H]21**

| conformer | shape | relative energy (kJ/mol) |
| --- | --- | --- |
| 1 | C1-C2-O3-C4 -160°; C2-O3-C4-C5 -89°; O3-C4-C5-C6 64°; C4-C5-C7-N8 -142°; C9-C10-O11-C12 -1°; C14 on C15 equatorial; C4 on C20 equatorial; hydrogen bond N13-H···O3 2.10 Å | 0.00 |
| 2 | C1-C2-O3-C4 179°; C2-O3-C4-C5 77°; O3-C4-C5-C6 -176°; C4-C5-C7-N8 146°; C9-C10-O11-C12 0°; C14 on C15 equatorial; C4 on C20 equatorial; hydrogen bond N13-H···O3 2.02 Å | 4.64 |
| 3 | C1-C2-O3-C4 170°; C2-O3-C4-C5 165°; O3-C4-C5-C6 -65°; C4-C5-C7-N8 94°; C9-C10-O11-C12 -1°; C14 on C15 equatorial; C4 on C20 equatorial | 12.17 |
| 4 | C1-C2-O3-C4 171°; C2-O3-C4-C5 172°; O3-C4-C5-C6 57°; C4-C5-C7-N8 -134°; C9-C10-O11-C12 -1°; hydrogen bond N13-H···O3 2.18 Å | 12.39 |
| 5 | C1-C2-O3-C4 175°; C2-O3-C4-C5 79°; O3-C4-C5-C6 32°; C4-C5-C7-N8 63°; C9-C10-O11-C12 0°; C14 on C15 equatorial; C4 on C20 equatorial | 14.06 |

**CCO[C@@]1(C(F)(F)F)CCC[C@@H](CC[N+](=O)[O-])O1**

| conformer | shape | relative energy (kJ/mol) |
| --- | --- | --- |
| 1 | C1-C2-O3-C4 162°; C2-O3-C4-C5 61°; O3-C4-C5-F6 164°; C11-C12-C13-C14 -180°; C12-C13-C14-N15 67°; O3 on C4 equatorial; C5 on C4 axial; C13 on C12 equatorial | 0.00 |
| 2 | C1-C2-O3-C4 162°; C2-O3-C4-C5 61°; O3-C4-C5-F6 45°; C11-C12-C13-C14 180°; C12-C13-C14-N15 178°; O3 on C4 equatorial; C5 on C4 axial; C13 on C12 equatorial | 1.97 |
| 3 | C1-C2-O3-C4 171°; C2-O3-C4-C5 162°; O3-C4-C5-F6 177°; C11-C12-C13-C14 -180°; C12-C13-C14-N15 67°; O3 on C4 equatorial; C5 on C4 axial; C13 on C12 equatorial | 3.94 |
| 4 | C1-C2-O3-C4 -156°; C2-O3-C4-C5 178°; O3-C4-C5-F6 -180°; C11-C12-C13-C14 180°; C12-C13-C14-N15 180°; O3 on C4 equatorial; C5 on C4 axial; C13 on C12 equatorial | 4.21 |
| 5 | C1-C2-O3-C4 167°; C2-O3-C4-C5 161°; O3-C4-C5-F6 177°; C11-C12-C13-C14 47°; C12-C13-C14-N15 63°; O3 on C4 equatorial; C5 on C4 axial; C13 on C12 equatorial | 4.99 |

**CCO[C@@]1(C(F)(F)F)CCC[C@H](CC[N+](=O)[O-])O1**

| conformer | shape | relative energy (kJ/mol) |
| --- | --- | --- |
| 1 | C1-C2-O3-C4 -119°; C2-O3-C4-C5 71°; O3-C4-C5-F6 -64°; C11-C12-C13-C14 -179°; C12-C13-C14-N15 -62°; O3 on C4 axial; C5 on C4 equatorial; C13 on C12 equatorial | 0.00 |
| 2 | C1-C2-O3-C4 69°; C2-O3-C4-C5 46°; O3-C4-C5-F6 -71°; C11-C12-C13-C14 -179°; C12-C13-C14-N15 -174°; O3 on C4 axial; C5 on C4 equatorial; C13 on C12 equatorial | 15.77 |
| 3 | C1-C2-O3-C4 158°; C2-O3-C4-C5 62°; O3-C4-C5-F6 49°; C11-C12-C13-C14 61°; C12-C13-C14-N15 59° | 20.36 |
| 4 | C1-C2-O3-C4 161°; C2-O3-C4-C5 60°; O3-C4-C5-F6 167°; C11-C12-C13-C14 -72°; C12-C13-C14-N15 176° | 23.32 |
| 5 | C1-C2-O3-C4 -115°; C2-O3-C4-C5 67°; O3-C4-C5-F6 51°; C11-C12-C13-C14 178°; C12-C13-C14-N15 -175° | 25.25 |

**CCOC1(C(F)(F)F)CCCC1**

| conformer | shape | relative energy (kJ/mol) |
| --- | --- | --- |
| 1 | C1-C2-O3-C4 -173°; C2-O3-C4-C5 85°; O3-C4-C5-F6 -65° | 0.00 |
| 2 | C1-C2-O3-C4 -178°; C2-O3-C4-C5 -171°; O3-C4-C5-F6 -175° | 2.96 |
| 3 | C1-C2-O3-C4 163°; C2-O3-C4-C5 67°; O3-C4-C5-F6 47° | 6.46 |
| 4 | C1-C2-O3-C4 166°; C2-O3-C4-C5 165°; O3-C4-C5-F6 177° | 12.74 |

**CCO[C@@]1(C(F)(F)F)CS[C@@H]2SCCC[C@@H]2C1**

| conformer | shape | relative energy (kJ/mol) |
| --- | --- | --- |
| 1 | C1-C2-O3-C4 -179°; C2-O3-C4-C5 -81°; O3-C4-C5-F6 68°; O3 on C4 axial; C5 on C4 equatorial; S12 on C11 axial; C15 on C16 equatorial; S10 on C11 equatorial; C17 on C16 axial | 0.00 |
| 2 | C1-C2-O3-C4 171°; C2-O3-C4-C5 74°; O3-C4-C5-F6 -70°; O3 on C4 axial; C5 on C4 equatorial; S12 on C11 axial; C15 on C16 equatorial; S10 on C11 equatorial; C17 on C16 axial | 5.48 |
| 3 | C1-C2-O3-C4 -157°; C2-O3-C4-C5 -73°; O3-C4-C5-F6 -56° | 15.81 |
| 4 | C1-C2-O3-C4 180°; C2-O3-C4-C5 -82°; O3-C4-C5-F6 68° | 18.48 |
| 5 | C1-C2-O3-C4 70°; C2-O3-C4-C5 46°; O3-C4-C5-F6 -72°; O3 on C4 axial; C5 on C4 equatorial; S12 on C11 axial; C15 on C16 equatorial; S10 on C11 equatorial; C17 on C16 axial | 20.85 |